## Deprotonation enthalpy by substituent, calculated (gas phase, 298.15 K, machine-learned potential, ±1.8 kJ/mol)

| substituent | molecule | product | deprotonation enthalpy (kJ/mol) |
| --- | --- | --- | --- |
| propargyl | C#CCCC(C)=O | C#CCCC([CH2-])=O | 1520 |
| methoxycarbonyl | COC(=O)CC(C)=O | [CH2-]C(=O)CC(=O)OC | 1513 |
| acetyl | CC(=O)CC(C)=O | [CH2-]C(=O)CC(C)=O | 1499 |
| 2-oxopropyl | CC(=O)CCC(C)=O | [CH2-]C(=O)CCC(C)=O | 1511 |
| tert-butyl | CC(=O)CC(C)(C)C | [CH2-]C(=O)CC(C)(C)C | 1530 |
| carbamoyl | CC(=O)CC(N)=O | [CH2-]C(=O)CC(N)=O | 1474 |
| mercapto | CC(=O)CS | [CH2-]C(=O)CS | 1499 |
| cyano | CC(=O)CC#N | [CH2-]C(=O)CC#N | 1478 |
| methoxymethyl | COCCC(C)=O | [CH2-]C(=O)CCOC | 1530 |
| 4-cyanophenyl | CC(=O)Cc1ccc(C#N)cc1 | [CH2-]C(=O)Cc1ccc(C#N)cc1 | 1482 |
| formyl | CC(=O)CC=O | [CH2-]C(=O)CC=O | 1492 |
| dimethylphosphino | CC(=O)CP(C)C | [CH2-]C(=O)CP(C)C | 1518 |